Conformers of O=C(CCl)CCC(=O)C(F)F (computed, isolated molecules, atoms numbered as in the SMILES, hydrogens last, ±0.4 kJ/mol):

conformer,shape,ΔE (kJ/mol)
1,O1-C2-C3-Cl4 139°; O1-C2-C5-C6 26°; C2-C5-C6-C7 65°; C5-C6-C7-O8 -1°; C6-C7-C9-F10 50°,0.0
2,O1-C2-C3-Cl4 148°; O1-C2-C5-C6 7°; C2-C5-C6-C7 61°; C5-C6-C7-O8 28°; C6-C7-C9-F10 -162°,4.0
3,O1-C2-C3-Cl4 117°; O1-C2-C5-C6 -8°; C2-C5-C6-C7 175°; C5-C6-C7-O8 0°; C6-C7-C9-F10 60°,8.5